**Geometry (calculated, gas phase, Å, at the energy minimum)**

**C=CCC[C@@](Br)(C=C)O[C@]1(O)C[C@H](OC)C1, C12H19BrO3**

Rotational constants (GHz): 0.493, 0.268, 0.221

35
C=CCC[C@@](Br)(C=C)O[C@]1(O)C[C@H](OC)C1 C12H19BrO3
C 1.7477 0.6975 3.3763
C 0.4822 0.3306 3.1772
C -0.0097 -0.6370 2.1428
C 1.0906 -1.2171 1.2605
C 0.5199 -2.0375 0.1112
Br 2.1173 -3.0324 -0.7150
C -0.3515 -3.1581 0.5762
C -1.5916 -3.3778 0.1481
O -0.1357 -1.3393 -0.8745
C 0.3343 -0.0858 -1.3587
O 1.7173 -0.0235 -1.4831
C -0.1457 1.2090 -0.6826
C -0.3971 1.7605 -2.1094
O -1.5929 2.4502 -2.3339
C -1.5633 3.7385 -1.7584
C -0.4126 0.3195 -2.6345
H 2.0015 1.4005 4.1562
H 2.5619 0.3118 2.7792
H -0.2854 0.7530 3.8167
H -0.5407 -1.4483 2.6468
H -0.7644 -0.1425 1.5288
H 1.7238 -0.4350 0.8478
H 1.7287 -1.8719 1.8535
H 0.1055 -3.7969 1.3210
H -2.1640 -4.2050 0.5405
H -2.0466 -2.7480 -0.6007
H 2.0150 -0.7811 -1.9999
H -1.1071 1.0516 -0.1973
H 0.5586 1.7086 -0.0222
H 0.4584 2.3328 -2.4784
H -2.5139 4.2136 -1.9798
H -1.4318 3.6849 -0.6737
H -0.7516 4.3381 -2.1803
H -1.4316 -0.0617 -2.6202
H 0.0743 0.0983 -3.5802

**C=CCC[C@@]1(C(C)(C)CO)CCCN[C@H]1NC(C)=O, C15H28N2O2**

Rotational constants (GHz): 0.442, 0.292, 0.260

47
C=CCC[C@@]1(C(C)(C)CO)CCCN[C@H]1NC(C)=O C15H28N2O2
C -1.0622 0.2610 -4.7018
C -0.1468 -0.0232 -3.7771
C 0.0494 0.7503 -2.5101
C -0.2228 -0.1353 -1.2904
C -0.0599 0.5052 0.1062
C 1.4655 0.7508 0.5026
C 1.9446 2.1562 0.0864
C 1.7027 0.6531 2.0152
C 2.4639 -0.1744 -0.2059
O 2.3008 -1.5508 0.1447
C -0.8226 1.8494 0.1740
C -2.3262 1.7234 -0.0489
C -2.9172 0.7349 0.9345
N -2.2169 -0.5315 0.7814
C -0.8047 -0.3980 1.1355
N -0.2423 -1.7238 1.2396
C -0.5921 -2.5346 2.2638
C 0.1906 -3.8189 2.3801
O -1.4830 -2.2515 3.0559
H -1.1732 -0.3411 -5.5919
H -1.7278 1.1070 -4.5866
H 0.4988 -0.8844 -3.9218
H -0.6185 1.6131 -2.5163
H 1.0699 1.1396 -2.4898
H 0.4044 -1.0264 -1.3582
H -1.2477 -0.4971 -1.3599
H 1.7914 2.3589 -0.9718
H 1.4389 2.9308 0.6568
H 3.0116 2.2481 0.2934
H 2.7385 0.9197 2.2326
H 1.0646 1.3519 2.5556
H 1.5252 -0.3466 2.4027
H 3.4660 0.1440 0.0922
H 2.3804 -0.0558 -1.2878
H 2.9629 -2.0588 -0.3267
H -0.4106 2.5532 -0.5456
H -0.6612 2.2861 1.1652
H -2.5344 1.3848 -1.0656
H -2.7904 2.7036 0.0718
H -2.8194 1.1385 1.9552
H -3.9768 0.5719 0.7419
H -2.5990 -1.2049 1.4359
H -0.7255 0.0769 2.1238
H 0.5858 -1.9428 0.7082
H 0.7717 -3.7817 3.3000
H 0.8613 -3.9831 1.5398
H -0.5075 -4.6480 2.4611